Electron affinities of radicals, computed (isolated molecules, 298.15 K, ±1.7 kJ/mol)

radical: anion, electron affinity (kJ/mol)
CC([S])N=O: CC([S-])N=O, 263.6